# Computed bond lengths and angles (isolated molecules, atoms numbered as in the SMILES, hydrogens last)

## N#C[C@@H]1CCC[C@@H]1C1CC1

bond	length (Å)
N1#C2	1.157
C2-C3	1.466
C3-C4	1.535
C4-C5	1.540
C5-C6	1.547
C6-C7	1.536
C7-C8	1.499
C8-C9	1.502
C9-C10	1.505
C7-C3	1.542
C10-C8	1.501
C3-H11	1.089
C4-H12	1.087
C4-H13	1.090
C5-H14	1.088
C5-H15	1.088
C6-H16	1.090
C6-H17	1.088
C7-H18	1.095
C8-H19	1.083
C9-H20	1.079
C9-H21	1.081
C10-H22	1.080
C10-H23	1.079

angle	value (degrees)
N1-C2-C3	178.2
C2-C3-C4	110.6
C2-C3-C7	110.6
C4-C3-C7	102.2
C3-C4-C5	104.3
C4-C5-C6	105.8
C5-C6-C7	106.1
C6-C7-C8	114.9
C6-C7-C3	103.1
C8-C7-C3	115.4
C7-C8-C9	119.3
C7-C8-C10	119.1
C9-C8-C10	60.2
C8-C9-C10	59.9

## N#C[C@@H](O)CCN

bond	length (Å)
N1#C2	1.157
C2-C3	1.485
C3-O4	1.403
C3-C5	1.531
C5-C6	1.522
C6-N7	1.471
C3-H8	1.090
O4-H9	0.974
C5-H10	1.092
C5-H11	1.091
C6-H12	1.093
C6-H13	1.090
N7-H14	1.012
N7-H15	1.010

angle	value (degrees)
N1-C2-C3	177.8
C2-C3-O4	111.1
C2-C3-C5	109.4
O4-C3-C5	113.0
C3-C5-C6	113.3
C5-C6-N7	110.4

## CC(=O)[C@@H]1[C@@H](NS(=O)(=O)[C@H]2CCS[C@@H]2B(O)O)CC[C@@H]2C[C@@]21Cl

bond	length (Å)
C1-C2	1.503
C2=O3	1.213
C2-C4	1.524
C4-C5	1.535
C5-N6	1.472
N6-S7	1.643
S7=O8	1.431
S7=O9	1.432
S7-C10	1.777
C10-C11	1.528
C11-C12	1.519
C12-S13	1.822
S13-C14	1.845
C14-B15	1.578
B15-O16	1.365
B15-O17	1.361
C5-C18	1.524
C18-C19	1.525
C19-C20	1.510
C20-C21	1.506
C21-C22	1.503
C22-Cl23	1.768
C22-C4	1.528
C14-C10	1.527
C22-C20	1.507
C1-H24	1.091
C1-H25	1.085
C1-H26	1.089
C4-H27	1.090
C5-H28	1.089
N6-H29	1.012
C10-H30	1.092
C11-H31	1.089
C11-H32	1.090
C12-H33	1.087
C12-H34	1.088
C14-H35	1.091
O16-H36	0.957
O17-H37	0.960
C18-H38	1.090
C18-H39	1.088
C19-H40	1.091
C19-H41	1.093
C20-H42	1.081
C21-H43	1.082
C21-H44	1.079

angle	value (degrees)
C1-C2-O3	122.2
C1-C2-C4	116.2
O3-C2-C4	121.6
C2-C4-C5	111.8
C2-C4-C22	109.7
C5-C4-C22	112.7
C4-C5-N6	111.9
C4-C5-C18	111.9
N6-C5-C18	108.7
C5-N6-S7	120.2
N6-S7-O8	105.4
N6-S7-O9	110.9
N6-S7-C10	103.2
O8-S7-O9	120.6

## NC(=O)c1ccc(Cc2ccccc2)o1

bond	length (Å)
N1-C2	1.358
C2=O3	1.217
C2-C4	1.472
C4:C5	1.356
C5:C6	1.429
C6:C7	1.359
C7-C8	1.490
C8-C9	1.505
C9:C10	1.394
C10:C11	1.390
C11:C12	1.391
C12:C13	1.390
C13:C14	1.391
C7:O15	1.362
O15:C4	1.370
C14:C9	1.393
N1-H16	1.002
N1-H17	1.002
C5-H18	1.075
C6-H19	1.075
C8-H20	1.092
C8-H21	1.092
C10-H22	1.083
C11-H23	1.081
C12-H24	1.081
C13-H25	1.081
C14-H26	1.082

angle	value (degrees)
N1-C2-O3	123.7
N1-C2-C4	115.0
O3-C2-C4	121.3
C2-C4-C5	131.0
C2-C4-O15	118.7
C5-C4-O15	110.3
C4-C5-C6	106.2
C5-C6-C7	106.5
C6-C7-C8	133.4
C6-C7-O15	110.2
C8-C7-O15	116.4
C7-C8-C9	111.4
C8-C9-C10	120.4
C8-C9-C14	120.6

## O=C(N[C@@H]1CCCO1)c1cccc(NS(=O)(=O)[C@@H]2CCSC2)c1

bond	length (Å)
O1=C2	1.218
C2-N3	1.362
N3-C4	1.442
C4-C5	1.536
C5-C6	1.542
C6-C7	1.529
C7-O8	1.421
C2-C9	1.502
C9:C10	1.391
C10:C11	1.388
C11:C12	1.389
C12:C13	1.394
C13-N14	1.416
N14-S15	1.637
S15=O16	1.427
S15=O17	1.428
S15-C18	1.794
C18-C19	1.531
C19-C20	1.527
C20-S21	1.824
S21-C22	1.822
C13:C23	1.391
O8-C4	1.416
C23:C9	1.393
C22-C18	1.526
N3-H24	1.007
C4-H25	1.085
C5-H26	1.087
C5-H27	1.088
C6-H28	1.089
C6-H29	1.088
C7-H30	1.096
C7-H31	1.086
C10-H32	1.080
C11-H33	1.081
C12-H34	1.083
N14-H35	1.008
C18-H36	1.090
C19-H37	1.089
C19-H38	1.090
C20-H39	1.087
C20-H40	1.085
C22-H41	1.088
C22-H42	1.088
C23-H43	1.078

angle	value (degrees)
O1-C2-N3	123.2
O1-C2-C9	121.1
N3-C2-C9	115.7
C2-N3-C4	121.9
N3-C4-C5	110.7
N3-C4-O8	111.8
C5-C4-O8	105.0
C4-C5-C6	104.2
C5-C6-C7	103.1
C6-C7-O8	104.9
C7-O8-C4	106.0
C2-C9-C10	117.9
C2-C9-C23	121.7
C10-C9-C23	120.4

## O=C(N[C@@H]1CCCO1)c1cccc(NS(=O)(=O)[C@H]2CCSC2)c1

bond	length (Å)
O1=C2	1.223
C2-N3	1.356
N3-C4	1.460
C4-C5	1.521
C5-C6	1.525
C6-C7	1.519
C7-O8	1.438
C2-C9	1.498
C9:C10	1.393
C10:C11	1.391
C11:C12	1.389
C12:C13	1.395
C13-N14	1.419
N14-S15	1.649
S15=O16	1.427
S15=O17	1.426
S15-C18	1.782
C18-C19	1.526
C19-C20	1.523
C20-S21	1.826
S21-C22	1.823
C13:C23	1.390
O8-C4	1.410
C23:C9	1.391
C22-C18	1.522
N3-H24	1.006
C4-H25	1.089
C5-H26	1.086
C5-H27	1.090
C6-H28	1.090
C6-H29	1.087
C7-H30	1.092
C7-H31	1.088
C10-H32	1.081
C11-H33	1.081
C12-H34	1.079
N14-H35	1.011
C18-H36	1.092
C19-H37	1.091
C19-H38	1.088
C20-H39	1.087
C20-H40	1.088
C22-H41	1.089
C22-H42	1.088
C23-H43	1.083

angle	value (degrees)
O1-C2-N3	121.9
O1-C2-C9	121.5
N3-C2-C9	116.6
C2-N3-C4	120.1
N3-C4-C5	111.8
N3-C4-O8	106.8
C5-C4-O8	106.6
C4-C5-C6	101.5
C5-C6-C7	101.2
C6-C7-O8	105.8
C7-O8-C4	110.0
C2-C9-C10	123.5
C2-C9-C23	116.7
C10-C9-C23	119.8